Conformers of CN[C@H](C)c1nc(C(=O)O[C@H]2CCCO[C@H]2CN)no1, computed (gas phase, atoms numbered as in the SMILES, hydrogens last, ±0.1 kcal/mol)

conformer	shape	relative energy (kcal/mol)
1	C1-N2-C3-C4 -171°; N2-C3-C5-N6 -135°; N6-C7-C8-O9 -10°; C7-C8-O10-C11 179°; C8-O10-C11-C12 80°; O10 on C11 equatorial; C17 on C16 axial	0.00
2	C1-N2-C3-C4 67°; N2-C3-C5-N6 -76°; N6-C7-C8-O9 173°; C7-C8-O10-C11 179°; C8-O10-C11-C12 81°; O10 on C11 equatorial; C17 on C16 axial	0.05
3	C1-N2-C3-C4 68°; N2-C3-C5-N6 -76°; N6-C7-C8-O9 -16°; C7-C8-O10-C11 177°; C8-O10-C11-C12 153°; O10 on C11 equatorial; C17 on C16 axial	0.16
4	C1-N2-C3-C4 -171°; N2-C3-C5-N6 34°; N6-C7-C8-O9 178°; C7-C8-O10-C11 -180°; C8-O10-C11-C12 82°; O10 on C11 equatorial; C17 on C16 axial	0.59
5	C1-N2-C3-C4 -174°; N2-C3-C5-N6 32°; N6-C7-C8-O9 6°; C7-C8-O10-C11 174°; C8-O10-C11-C12 158°	1.23